**Computed enthalpies of homolysis (isolated molecules, 298.15 K, ±0.6 kcal/mol)**

CC(C)COC(=O)c1cccc(C2CC2)c1:

{"bond": "C-H", "radicals_formed": "CC(C)COC(=O)c1[c]ccc(C2CC2)c1 + hydrogen atom ([H])", "enthalpy_of_homolysis_kcal_per_mol": 114.0}
{"bond": "C-H", "radicals_formed": "CC(C)COC(=O)c1[c]c(C2CC2)ccc1 + hydrogen atom ([H])", "enthalpy_of_homolysis_kcal_per_mol": 114.0}
{"bond": "C-C", "radicals_formed": "CC(C)COC(=O)c1c[c]ccc1 + [CH]1CC1", "enthalpy_of_homolysis_kcal_per_mol": 113.1}
{"bond": "C-H", "radicals_formed": "CC(C)COC(=O)c1c[c]cc(C2CC2)c1 + hydrogen atom ([H])", "enthalpy_of_homolysis_kcal_per_mol": 112.7}
{"bond": "C-H", "radicals_formed": "CC(C)COC(=O)c1cc[c]c(C2CC2)c1 + hydrogen atom ([H])", "enthalpy_of_homolysis_kcal_per_mol": 112.3}
{"bond": "C-H", "radicals_formed": "CC(C)COC(=O)c1cccc(C2[CH]C2)c1 + hydrogen atom ([H])", "enthalpy_of_homolysis_kcal_per_mol": 108.2}
{"bond": "C-C", "radicals_formed": "CC(C)CO[C]=O + [c]1cccc(C2CC2)c1", "enthalpy_of_homolysis_kcal_per_mol": 107.6}
{"bond": "C-H", "radicals_formed": "[CH2]C(C)COC(=O)c1cccc(C2CC2)c1 + hydrogen atom ([H])", "enthalpy_of_homolysis_kcal_per_mol": 101.9}
{"bond": "C-O", "radicals_formed": "CC(C)C[O] + O=[C]c1cccc(C2CC2)c1", "enthalpy_of_homolysis_kcal_per_mol": 100.3}
{"bond": "C-H", "radicals_formed": "CC(C)[CH]OC(=O)c1cccc(C2CC2)c1 + hydrogen atom ([H])", "enthalpy_of_homolysis_kcal_per_mol": 98.1}
{"bond": "C-H", "radicals_formed": "CC(C)COC(=O)c1cccc([C]2CC2)c1 + hydrogen atom ([H])", "enthalpy_of_homolysis_kcal_per_mol": 98.1}
{"bond": "C-H", "radicals_formed": "C[C](C)COC(=O)c1cccc(C2CC2)c1 + hydrogen atom ([H])", "enthalpy_of_homolysis_kcal_per_mol": 98.0}
{"bond": "C-O", "radicals_formed": "[CH2]C(C)C + [O]C(=O)c1cccc(C2CC2)c1", "enthalpy_of_homolysis_kcal_per_mol": 90.0}
{"bond": "C-C", "radicals_formed": "methyl radical ([CH3]) + C[CH]COC(=O)c1cccc(C2CC2)c1", "enthalpy_of_homolysis_kcal_per_mol": 89.2}
{"bond": "C-C", "radicals_formed": "isopropyl radical (C[CH]C) + [CH2]OC(=O)c1cccc(C2CC2)c1", "enthalpy_of_homolysis_kcal_per_mol": 88.2}

CC(C)COC(=O)c1cccc(CN)c1:

{"bond": "C-H", "radicals_formed": "CC(C)COC(=O)c1[c]ccc(CN)c1 + hydrogen atom ([H])", "enthalpy_of_homolysis_kcal_per_mol": 113.7}
{"bond": "C-H", "radicals_formed": "CC(C)COC(=O)c1[c]c(CN)ccc1 + hydrogen atom ([H])", "enthalpy_of_homolysis_kcal_per_mol": 113.6}
{"bond": "C-H", "radicals_formed": "CC(C)COC(=O)c1cc[c]c(CN)c1 + hydrogen atom ([H])", "enthalpy_of_homolysis_kcal_per_mol": 112.8}
{"bond": "C-H", "radicals_formed": "CC(C)COC(=O)c1c[c]cc(CN)c1 + hydrogen atom ([H])", "enthalpy_of_homolysis_kcal_per_mol": 112.6}
{"bond": "C-C", "radicals_formed": "CC(C)CO[C]=O + NCc1c[c]ccc1", "enthalpy_of_homolysis_kcal_per_mol": 107.6}
{"bond": "C-H", "radicals_formed": "[CH2]C(C)COC(=O)c1cccc(CN)c1 + hydrogen atom ([H])", "enthalpy_of_homolysis_kcal_per_mol": 101.8}
{"bond": "C-O", "radicals_formed": "CC(C)C[O] + NCc1cccc([C]=O)c1", "enthalpy_of_homolysis_kcal_per_mol": 100.2}
{"bond": "N-H", "radicals_formed": "CC(C)COC(=O)c1cccc(C[NH])c1 + hydrogen atom ([H])", "enthalpy_of_homolysis_kcal_per_mol": 99.9}
{"bond": "C-H", "radicals_formed": "CC(C)[CH]OC(=O)c1cccc(CN)c1 + hydrogen atom ([H])", "enthalpy_of_homolysis_kcal_per_mol": 98.1}
{"bond": "C-H", "radicals_formed": "C[C](C)COC(=O)c1cccc(CN)c1 + hydrogen atom ([H])", "enthalpy_of_homolysis_kcal_per_mol": 97.4}
{"bond": "C-C", "radicals_formed": "CC(C)COC(=O)c1c[c]ccc1 + [CH2]N", "enthalpy_of_homolysis_kcal_per_mol": 95.6}
{"bond": "C-O", "radicals_formed": "[CH2]C(C)C + NCc1cccc(C([O])=O)c1", "enthalpy_of_homolysis_kcal_per_mol": 90.0}
{"bond": "C-C", "radicals_formed": "methyl radical ([CH3]) + C[CH]COC(=O)c1cccc(CN)c1", "enthalpy_of_homolysis_kcal_per_mol": 89.3}
{"bond": "C-C", "radicals_formed": "isopropyl radical (C[CH]C) + [CH2]OC(=O)c1cccc(CN)c1", "enthalpy_of_homolysis_kcal_per_mol": 88.2}
{"bond": "C-H", "radicals_formed": "CC(C)COC(=O)c1cccc([CH]N)c1 + hydrogen atom ([H])", "enthalpy_of_homolysis_kcal_per_mol": 80.2}
{"bond": "C-N", "radicals_formed": "[CH2]c1cccc(C(=O)OCC(C)C)c1 + amino radical ([NH2])", "enthalpy_of_homolysis_kcal_per_mol": 73.5}

CC(C)COC(=O)c1cccc(F)c1:

{"bond": "C-F", "radicals_formed": "CC(C)COC(=O)c1c[c]ccc1 + fluorine atom ([F])", "enthalpy_of_homolysis_kcal_per_mol": 126.3}
{"bond": "C-H", "radicals_formed": "CC(C)COC(=O)c1[c]c(F)ccc1 + hydrogen atom ([H])", "enthalpy_of_homolysis_kcal_per_mol": 116.1}
{"bond": "C-H", "radicals_formed": "CC(C)COC(=O)c1cc[c]c(F)c1 + hydrogen atom ([H])", "enthalpy_of_homolysis_kcal_per_mol": 115.3}
{"bond": "C-H", "radicals_formed": "CC(C)COC(=O)c1[c]ccc(F)c1 + hydrogen atom ([H])", "enthalpy_of_homolysis_kcal_per_mol": 114.6}
{"bond": "C-H", "radicals_formed": "CC(C)COC(=O)c1c[c]cc(F)c1 + hydrogen atom ([H])", "enthalpy_of_homolysis_kcal_per_mol": 113.3}
{"bond": "C-C", "radicals_formed": "CC(C)CO[C]=O + Fc1c[c]ccc1", "enthalpy_of_homolysis_kcal_per_mol": 107.2}
{"bond": "C-H", "radicals_formed": "[CH2]C(C)COC(=O)c1cccc(F)c1 + hydrogen atom ([H])", "enthalpy_of_homolysis_kcal_per_mol": 102.0}
{"bond": "C-O", "radicals_formed": "CC(C)C[O] + O=[C]c1cccc(F)c1", "enthalpy_of_homolysis_kcal_per_mol": 100.8}
{"bond": "C-H", "radicals_formed": "CC(C)[CH]OC(=O)c1cccc(F)c1 + hydrogen atom ([H])", "enthalpy_of_homolysis_kcal_per_mol": 98.3}
{"bond": "C-H", "radicals_formed": "C[C](C)COC(=O)c1cccc(F)c1 + hydrogen atom ([H])", "enthalpy_of_homolysis_kcal_per_mol": 97.6}
{"bond": "C-O", "radicals_formed": "[CH2]C(C)C + [O]C(=O)c1cccc(F)c1", "enthalpy_of_homolysis_kcal_per_mol": 90.9}
{"bond": "C-C", "radicals_formed": "methyl radical ([CH3]) + C[CH]COC(=O)c1cccc(F)c1", "enthalpy_of_homolysis_kcal_per_mol": 89.2}
{"bond": "C-C", "radicals_formed": "isopropyl radical (C[CH]C) + [CH2]OC(=O)c1cccc(F)c1", "enthalpy_of_homolysis_kcal_per_mol": 88.5}

CC(C)COC(=O)c1cccc(N(C)C)c1:

{"bond": "C-H", "radicals_formed": "CC(C)COC(=O)c1[c]ccc(N(C)C)c1 + hydrogen atom ([H])", "enthalpy_of_homolysis_kcal_per_mol": 114.6}
{"bond": "C-H", "radicals_formed": "CC(C)COC(=O)c1c[c]cc(N(C)C)c1 + hydrogen atom ([H])", "enthalpy_of_homolysis_kcal_per_mol": 112.4}
{"bond": "C-H", "radicals_formed": "CC(C)COC(=O)c1[c]c(N(C)C)ccc1 + hydrogen atom ([H])", "enthalpy_of_homolysis_kcal_per_mol": 112.2}
{"bond": "C-H", "radicals_formed": "CC(C)COC(=O)c1cc[c]c(N(C)C)c1 + hydrogen atom ([H])", "enthalpy_of_homolysis_kcal_per_mol": 111.3}
{"bond": "C-C", "radicals_formed": "CC(C)CO[C]=O + CN(C)c1c[c]ccc1", "enthalpy_of_homolysis_kcal_per_mol": 107.5}
{"bond": "C-H", "radicals_formed": "[CH2]C(C)COC(=O)c1cccc(N(C)C)c1 + hydrogen atom ([H])", "enthalpy_of_homolysis_kcal_per_mol": 101.9}
{"bond": "C-O", "radicals_formed": "CC(C)C[O] + CN(C)c1cccc([C]=O)c1", "enthalpy_of_homolysis_kcal_per_mol": 100.1}
{"bond": "C-H", "radicals_formed": "CC(C)[CH]OC(=O)c1cccc(N(C)C)c1 + hydrogen atom ([H])", "enthalpy_of_homolysis_kcal_per_mol": 98.0}
{"bond": "C-H", "radicals_formed": "C[C](C)COC(=O)c1cccc(N(C)C)c1 + hydrogen atom ([H])", "enthalpy_of_homolysis_kcal_per_mol": 97.5}
{"bond": "C-N", "radicals_formed": "CC(C)COC(=O)c1c[c]ccc1 + C[N]C", "enthalpy_of_homolysis_kcal_per_mol": 95.1}
{"bond": "C-H", "radicals_formed": "[CH2]N(C)c1cccc(C(=O)OCC(C)C)c1 + hydrogen atom ([H])", "enthalpy_of_homolysis_kcal_per_mol": 90.1}
{"bond": "C-O", "radicals_formed": "[CH2]C(C)C + CN(C)c1cccc(C([O])=O)c1", "enthalpy_of_homolysis_kcal_per_mol": 89.7}
{"bond": "C-C", "radicals_formed": "methyl radical ([CH3]) + C[CH]COC(=O)c1cccc(N(C)C)c1", "enthalpy_of_homolysis_kcal_per_mol": 89.2}
{"bond": "C-C", "radicals_formed": "isopropyl radical (C[CH]C) + [CH2]OC(=O)c1cccc(N(C)C)c1", "enthalpy_of_homolysis_kcal_per_mol": 88.1}
{"bond": "C-N", "radicals_formed": "C[N]c1cccc(C(=O)OCC(C)C)c1 + methyl radical ([CH3])", "enthalpy_of_homolysis_kcal_per_mol": 70.6}

CC(C)COC(=O)c1cccc(O)c1:

{"bond": "C-H", "radicals_formed": "CC(C)COC(=O)c1[c]c(O)ccc1 + hydrogen atom ([H])", "enthalpy_of_homolysis_kcal_per_mol": 114.6}
{"bond": "C-H", "radicals_formed": "CC(C)COC(=O)c1[c]ccc(O)c1 + hydrogen atom ([H])", "enthalpy_of_homolysis_kcal_per_mol": 114.6}
{"bond": "C-H", "radicals_formed": "CC(C)COC(=O)c1cc[c]c(O)c1 + hydrogen atom ([H])", "enthalpy_of_homolysis_kcal_per_mol": 113.9}
{"bond": "C-H", "radicals_formed": "CC(C)COC(=O)c1c[c]cc(O)c1 + hydrogen atom ([H])", "enthalpy_of_homolysis_kcal_per_mol": 112.9}
{"bond": "C-O", "radicals_formed": "CC(C)COC(=O)c1c[c]ccc1 + hydroxyl radical ([OH])", "enthalpy_of_homolysis_kcal_per_mol": 111.9}
{"bond": "C-C", "radicals_formed": "CC(C)CO[C]=O + Oc1c[c]ccc1", "enthalpy_of_homolysis_kcal_per_mol": 107.6}
{"bond": "C-H", "radicals_formed": "[CH2]C(C)COC(=O)c1cccc(O)c1 + hydrogen atom ([H])", "enthalpy_of_homolysis_kcal_per_mol": 101.9}
{"bond": "C-O", "radicals_formed": "CC(C)C[O] + O=[C]c1cccc(O)c1", "enthalpy_of_homolysis_kcal_per_mol": 100.5}
{"bond": "C-H", "radicals_formed": "CC(C)[CH]OC(=O)c1cccc(O)c1 + hydrogen atom ([H])", "enthalpy_of_homolysis_kcal_per_mol": 98.1}
{"bond": "C-H", "radicals_formed": "C[C](C)COC(=O)c1cccc(O)c1 + hydrogen atom ([H])", "enthalpy_of_homolysis_kcal_per_mol": 97.5}
{"bond": "C-O", "radicals_formed": "[CH2]C(C)C + [O]C(=O)c1cccc(O)c1", "enthalpy_of_homolysis_kcal_per_mol": 90.5}
{"bond": "C-C", "radicals_formed": "methyl radical ([CH3]) + C[CH]COC(=O)c1cccc(O)c1", "enthalpy_of_homolysis_kcal_per_mol": 89.3}
{"bond": "O-H", "radicals_formed": "CC(C)COC(=O)c1cccc([O])c1 + hydrogen atom ([H])", "enthalpy_of_homolysis_kcal_per_mol": 88.7}
{"bond": "C-C", "radicals_formed": "isopropyl radical (C[CH]C) + [CH2]OC(=O)c1cccc(O)c1", "enthalpy_of_homolysis_kcal_per_mol": 88.4}

CC(C)c1cccc(C(=O)OCBr)c1:

{"bond": "C-H", "radicals_formed": "CC(C)c1cc[c]c(C(=O)OCBr)c1 + hydrogen atom ([H])", "enthalpy_of_homolysis_kcal_per_mol": 114.1}
{"bond": "C-H", "radicals_formed": "CC(C)c1[c]c(C(=O)OCBr)ccc1 + hydrogen atom ([H])", "enthalpy_of_homolysis_kcal_per_mol": 113.0}
{"bond": "C-H", "radicals_formed": "CC(C)c1c[c]cc(C(=O)OCBr)c1 + hydrogen atom ([H])", "enthalpy_of_homolysis_kcal_per_mol": 112.9}
{"bond": "C-H", "radicals_formed": "CC(C)c1[c]ccc(C(=O)OCBr)c1 + hydrogen atom ([H])", "enthalpy_of_homolysis_kcal_per_mol": 112.2}
{"bond": "C-C", "radicals_formed": "CC(C)c1c[c]ccc1 + O=[C]OCBr", "enthalpy_of_homolysis_kcal_per_mol": 109.0}
{"bond": "C-H", "radicals_formed": "[CH2]C(C)c1cccc(C(=O)OCBr)c1 + hydrogen atom ([H])", "enthalpy_of_homolysis_kcal_per_mol": 101.6}
{"bond": "C-C", "radicals_formed": "isopropyl radical (C[CH]C) + O=C(OCBr)c1c[c]ccc1", "enthalpy_of_homolysis_kcal_per_mol": 101.5}
{"bond": "C-H", "radicals_formed": "CC(C)c1cccc(C(=O)O[CH]Br)c1 + hydrogen atom ([H])", "enthalpy_of_homolysis_kcal_per_mol": 99.1}
{"bond": "C-O", "radicals_formed": "CC(C)c1cccc([C]=O)c1 + [O]CBr", "enthalpy_of_homolysis_kcal_per_mol": 96.7}
{"bond": "C-H", "radicals_formed": "C[C](C)c1cccc(C(=O)OCBr)c1 + hydrogen atom ([H])", "enthalpy_of_homolysis_kcal_per_mol": 86.9}
{"bond": "C-O", "radicals_formed": "CC(C)c1cccc(C([O])=O)c1 + [CH2]Br", "enthalpy_of_homolysis_kcal_per_mol": 86.4}
{"bond": "C-C", "radicals_formed": "methyl radical ([CH3]) + C[CH]c1cccc(C(=O)OCBr)c1", "enthalpy_of_homolysis_kcal_per_mol": 78.5}
{"bond": "C-Br", "radicals_formed": "[CH2]OC(=O)c1cccc(C(C)C)c1 + bromine atom ([Br])", "enthalpy_of_homolysis_kcal_per_mol": 67.8}

CC(C)c1cccc(C(=O)OCC#N)c1:

{"bond": "C-C", "radicals_formed": "[CH2]OC(=O)c1cccc(C(C)C)c1 + [C]#N", "enthalpy_of_homolysis_kcal_per_mol": 114.2}
{"bond": "C-H", "radicals_formed": "CC(C)c1cc[c]c(C(=O)OCC#N)c1 + hydrogen atom ([H])", "enthalpy_of_homolysis_kcal_per_mol": 114.2}
{"bond": "C-H", "radicals_formed": "CC(C)c1[c]c(C(=O)OCC#N)ccc1 + hydrogen atom ([H])", "enthalpy_of_homolysis_kcal_per_mol": 113.1}
{"bond": "C-H", "radicals_formed": "CC(C)c1c[c]cc(C(=O)OCC#N)c1 + hydrogen atom ([H])", "enthalpy_of_homolysis_kcal_per_mol": 113.0}
{"bond": "C-H", "radicals_formed": "CC(C)c1[c]ccc(C(=O)OCC#N)c1 + hydrogen atom ([H])", "enthalpy_of_homolysis_kcal_per_mol": 112.3}
{"bond": "C-C", "radicals_formed": "CC(C)c1c[c]ccc1 + N#CCO[C]=O", "enthalpy_of_homolysis_kcal_per_mol": 110.2}
{"bond": "C-H", "radicals_formed": "[CH2]C(C)c1cccc(C(=O)OCC#N)c1 + hydrogen atom ([H])", "enthalpy_of_homolysis_kcal_per_mol": 101.8}
{"bond": "C-C", "radicals_formed": "isopropyl radical (C[CH]C) + N#CCOC(=O)c1c[c]ccc1", "enthalpy_of_homolysis_kcal_per_mol": 101.7}
{"bond": "C-O", "radicals_formed": "CC(C)c1cccc([C]=O)c1 + N#CC[O]", "enthalpy_of_homolysis_kcal_per_mol": 100.8}
{"bond": "C-H", "radicals_formed": "CC(C)c1cccc(C(=O)O[CH]C#N)c1 + hydrogen atom ([H])", "enthalpy_of_homolysis_kcal_per_mol": 90.1}
{"bond": "C-H", "radicals_formed": "C[C](C)c1cccc(C(=O)OCC#N)c1 + hydrogen atom ([H])", "enthalpy_of_homolysis_kcal_per_mol": 87.0}
{"bond": "C-C", "radicals_formed": "methyl radical ([CH3]) + C[CH]c1cccc(C(=O)OCC#N)c1", "enthalpy_of_homolysis_kcal_per_mol": 76.9}
{"bond": "C-O", "radicals_formed": "CC(C)c1cccc(C([O])=O)c1 + [CH2]C#N", "enthalpy_of_homolysis_kcal_per_mol": 76.5}

CC(C)c1cccc(C(=O)OCC(C)(C)C)c1:

{"bond": "C-H", "radicals_formed": "CC(C)c1cc[c]c(C(=O)OCC(C)(C)C)c1 + hydrogen atom ([H])", "enthalpy_of_homolysis_kcal_per_mol": 113.8}
{"bond": "C-H", "radicals_formed": "CC(C)c1c[c]cc(C(=O)OCC(C)(C)C)c1 + hydrogen atom ([H])", "enthalpy_of_homolysis_kcal_per_mol": 112.7}
{"bond": "C-H", "radicals_formed": "CC(C)c1[c]c(C(=O)OCC(C)(C)C)ccc1 + hydrogen atom ([H])", "enthalpy_of_homolysis_kcal_per_mol": 112.7}
{"bond": "C-H", "radicals_formed": "CC(C)c1[c]ccc(C(=O)OCC(C)(C)C)c1 + hydrogen atom ([H])", "enthalpy_of_homolysis_kcal_per_mol": 112.2}
{"bond": "C-C", "radicals_formed": "CC(C)c1c[c]ccc1 + CC(C)(C)CO[C]=O", "enthalpy_of_homolysis_kcal_per_mol": 107.7}
{"bond": "C-H", "radicals_formed": "[CH2]C(C)(C)COC(=O)c1cccc(C(C)C)c1 + hydrogen atom ([H])", "enthalpy_of_homolysis_kcal_per_mol": 102.7}
{"bond": "C-H", "radicals_formed": "[CH2]C(C)c1cccc(C(=O)OCC(C)(C)C)c1 + hydrogen atom ([H])", "enthalpy_of_homolysis_kcal_per_mol": 101.7}
{"bond": "C-C", "radicals_formed": "isopropyl radical (C[CH]C) + CC(C)(C)COC(=O)c1c[c]ccc1", "enthalpy_of_homolysis_kcal_per_mol": 101.2}
{"bond": "C-O", "radicals_formed": "CC(C)c1cccc([C]=O)c1 + CC(C)(C)C[O]", "enthalpy_of_homolysis_kcal_per_mol": 100.0}
{"bond": "C-H", "radicals_formed": "CC(C)c1cccc(C(=O)O[CH]C(C)(C)C)c1 + hydrogen atom ([H])", "enthalpy_of_homolysis_kcal_per_mol": 98.5}
{"bond": "C-O", "radicals_formed": "CC(C)c1cccc(C([O])=O)c1 + [CH2]C(C)(C)C", "enthalpy_of_homolysis_kcal_per_mol": 90.7}
{"bond": "C-C", "radicals_formed": "C[C](C)COC(=O)c1cccc(C(C)C)c1 + methyl radical ([CH3])", "enthalpy_of_homolysis_kcal_per_mol": 88.1}
{"bond": "C-C", "radicals_formed": "[CH2]OC(=O)c1cccc(C(C)C)c1 + tert-butyl radical (C[C](C)C)", "enthalpy_of_homolysis_kcal_per_mol": 87.6}
{"bond": "C-H", "radicals_formed": "C[C](C)c1cccc(C(=O)OCC(C)(C)C)c1 + hydrogen atom ([H])", "enthalpy_of_homolysis_kcal_per_mol": 87.4}
{"bond": "C-C", "radicals_formed": "methyl radical ([CH3]) + C[CH]c1cccc(C(=O)OCC(C)(C)C)c1", "enthalpy_of_homolysis_kcal_per_mol": 76.9}